Geometry of O=C[C@H]1c2ccccc2N[C@H]1C(=O)O[C@@H]1C[C@@H]2CCC[C@@H]2CN1, C18H22N2O3, calculated (gas phase, Å, at the energy minimum):

45
C18H22N2O3
O 2.50 0.30 0.61
C 1.95 0.01 -0.42
C 2.20 0.72 -1.74
C 2.83 -0.26 -2.70
C 3.92 -1.09 -2.53
C 4.29 -1.95 -3.57
C 3.56 -1.96 -4.75
C 2.46 -1.12 -4.93
C 2.10 -0.28 -3.89
N 1.07 0.67 -3.88
C 0.92 1.17 -2.51
C -0.37 0.67 -1.88
O -1.15 -0.07 -2.42
O -0.51 1.19 -0.66
C -1.59 0.61 0.15
C -1.65 1.49 1.38
C -2.58 0.90 2.43
C -2.53 1.63 3.78
C -2.73 0.54 4.82
C -1.91 -0.62 4.25
C -2.21 -0.58 2.75
C -1.07 -1.06 1.86
N -1.29 -0.75 0.45
H 1.24 -0.84 -0.47
H 2.85 1.57 -1.54
H 4.48 -1.09 -1.60
H 5.14 -2.60 -3.45
H 3.85 -2.62 -5.55
H 1.90 -1.13 -5.86
H 0.19 0.32 -4.25
H 0.87 2.26 -2.50
H -2.49 0.69 -0.46
H -1.97 2.49 1.09
H -0.64 1.58 1.78
H -3.61 0.93 2.04
H -1.54 2.07 3.91
H -3.26 2.44 3.84
H -3.79 0.25 4.86
H -2.43 0.83 5.82
H -2.13 -1.58 4.70
H -0.84 -0.41 4.41
H -3.08 -1.22 2.54
H -0.92 -2.13 1.94
H -0.13 -0.59 2.17
H -1.91 -1.39 -0.01

Rotational constants (GHz): 0.694, 0.124, 0.117